Tautomeric equilibria, calculated (gas phase, 298.15 K, ±1 to 3 kJ/mol):

tautomer A: tautomer B, ΔH (A to B) (kJ/mol), ΔG (A to B) (kJ/mol)
- CC(C)(C)C1CCC(=O)C(Cl)C1: CC(C)(C)C1CC=C(O)C(Cl)C1, 31.4, 32.3
- CC(C)(C)C1CCC(=O)C(Cl)C1: CC(C)(C)C1CCC(O)=C(Cl)C1, 19.6, 20.4
- CC(=O)Nc1nc(C2CC2)c[nH]1: CC(=O)Nc1ncc(C2CC2)[nH]1, 5.8, 5.5
- CC(=O)Nc1nc(C2CC2)c[nH]1: C=C(O)N=c1[nH]cc(C2CC2)[nH]1, 139.8, 140.8
- CC(=O)Nc1nc(C2CC2)c[nH]1: C=C(O)Nc1ncc(C2CC2)[nH]1, 115.8, 116.8
- CC(=O)Nc1nc(C2CC2)c[nH]1: CC(=O)N=c1[nH]cc(C2CC2)[nH]1, 25.3, 25.9
- CC(=O)Nc1ccc2ccc(C(C)=O)nc2c1: C=C(O)c1ccc2ccc(N=C(C)O)cc2n1, 74.3, 80.0
- CC(=O)Nc1ccc2ccc(C(C)=O)nc2c1: C=C(O)N=c1ccc2ccc(C(=C)O)[nH]c-2c1, 231.2, 236.4
- CC(=O)Nc1ccc2ccc(C(C)=O)nc2c1: C=C(O)c1ccc2ccc(NC(C)=O)cc2n1, 31.5, 34.8
- CC(=O)Nc1ccc2ccc(C(C)=O)nc2c1: C=C(O)c1ccc2ccc(=NC(C)=O)cc-2[nH]1, 156.8, 159.1
- Sc1ccncc1Cl: S=C1C=CN=CC1Cl, 121.8, 120.5
- Sc1ccncc1Cl: S=c1cc[nH]cc1Cl, 35.7, 36.9
- CC(=O)Nc1ccc2ccc(Cl)nc2c1: C=C(O)N=c1ccc2ccc(Cl)[nH]c-2c1, 197.2, 200.2
- CC(=O)Nc1ccc2ccc(Cl)nc2c1: C=C(O)Nc1ccc2ccc(Cl)nc2c1, 99.5, 102.6
- CC(=O)Nc1ccc2ccc(Cl)nc2c1: CC(=O)N=c1ccc2ccc(Cl)[nH]c-2c1, 124.6, 124.7
- CC(=O)Nc1ccc2ccc(Cl)nc2c1: CC(O)=Nc1ccc2ccc(Cl)nc2c1, 40.1, 42.5
- CSCCCC[N+](=O)[O-]: CSCCCC=[N+]([O-])O, 50.1, 47.6
- CC(O)=Cc1ccc(C(F)(F)F)cc1: CC(=O)Cc1ccc(C(F)(F)F)cc1, -28.8, -31.7
- CC(O)=Cc1ccc(C(F)(F)F)cc1: C=C(O)Cc1ccc(C(F)(F)F)cc1, 16.8, 16.5
- CCC(=N)O: CCC(N)=O, -48.4, -52.4
- CCC(=N)O: CC=C(N)O, 51.6, 48.1